Calculated reaction enthalpies from bond strengths (gas phase, 298.15 K, bond dissociation enthalpies in kJ/mol, from a machine-learned potential, ±2 kJ/mol):

CN1CCCS1 + water, O -> methanol, CO + C1CNSC1; broken C-N in CN1CCCS1 247, O-H in water, O 496; formed C-O in methanol, CO 384, N-H in C1CNSC1 329; ΔH 743 - 713 = 30 kJ/mol

CN1CCc2ncccc21 + chlorine, ClCl -> ClCN1CCc2ncccc21 + hydrogen chloride, Cl; broken C-H in CN1CCc2ncccc21 379, Cl-Cl in chlorine, ClCl 242; formed C-Cl in ClCN1CCc2ncccc21 327, H-Cl in hydrogen chloride, Cl 431; ΔH 621 - 758 = -137 kJ/mol